# Tautomers (calculated, gas phase, 298.15 K, machine-learned potential, ±0.02 eV)

tautomer A: tautomer B, ΔH (A to B) (eV), ΔG (A to B) (eV)
- CC(=O)NCC(=O)Nc1cccc(N(C)C)c1: CC(O)=NC=C(O)Nc1cccc(N(C)C)c1, 1.372, 1.371
- CC(=O)NCC(=O)Nc1cccc(N(C)C)c1: CC(O)=NCC(=O)Nc1cccc(N(C)C)c1, 0.541, 0.528
- CC(=O)NCC(=O)Nc1cccc(N(C)C)c1: CC(O)=NCC(O)=Nc1cccc(N(C)C)c1, 1.095, 1.125
- CC(=O)NCC(=O)Nc1cccc(N(C)C)c1: C=C(O)NCC(O)=Nc1cccc(N(C)C)c1, 1.659, 1.702
- CC(=O)OC1CCN(C(=O)O)C1: C=C(O)OC1CCN(C(=O)O)C1, 1.139, 1.168
- Cc1nc2[nH]nnc2c(CCO)c1F: C=c1nc2c(c(CCO)c1F)=NNN2, 1.613, 1.621
- Cc1nc2[nH]nnc2c(CCO)c1F: C=C1Nc2nn[nH]c2C(CCO)=C1F, 0.939, 0.915
- Cc1nc2[nH]nnc2c(CCO)c1F: Cc1nc2n[nH]nc2c(CCO)c1F, 0.122, 0.124
- Cc1nc2[nH]nnc2c(CCO)c1F: C=C1Nc2[nH]nnc2C(CCO)=C1F, 1.070, 1.055
- NC(=O)C12CCCCC1(C(Br)Oc1cccnn1)OCC2: N=C(O)C12CCCCC1(C(Br)Oc1cccnn1)OCC2, 0.595, 0.568
- CC(=O)Nc1cc(CN)n[nH]1: CC(=O)N=c1cc(CN)[nH][nH]1, 0.650, 0.673
- CC(=O)Nc1cc(CN)n[nH]1: CC(O)=NC1=NN=C(CN)C1, 0.818, 0.840
- CC(=O)Nc1cc(CN)n[nH]1: CC(=O)Nc1cc(CN)[nH]n1, -0.073, -0.076
- CC(=O)Nc1cc(CN)n[nH]1: C=C(O)N=c1cc(CN)[nH][nH]1, 1.776, 1.817
- COC(=O)C(N)C(=O)OCN: COC(=O)C(N)=C(O)OCN, 0.446, 0.474
- COC(=O)C(N)C(=O)OCN: COC(O)C(=N)C(=O)OCN, 0.949, 0.942
- COC(=O)C(N)C(=O)OCN: COC(=O)C(=N)C(O)OCN, 0.861, 0.863
- COC(=O)C(N)C(=O)OCN: COC(O)=C(N)C(=O)OCN, 0.462, 0.484